Conformers, computed (gas phase, atoms numbered as in the SMILES, hydrogens last, from a machine-learned potential, ±0.1 kcal/mol)

C[C@H](C#N)O[C@H]1CCS[C@@H](CCC2CCC2)C1

conformer: shape | relative energy (kcal/mol)
- 1: C1-C2-O5-C6 -151°; C2-O5-C6-C7 167°; S9-C10-C11-C12 65°; C10-C11-C12-C13 -180°; C11-C12-C13-C14 -68°; O5 on C6 equatorial; C11 on C10 equatorial | 0.00
- 2: C1-C2-O5-C6 -155°; C2-O5-C6-C7 158°; S9-C10-C11-C12 65°; C10-C11-C12-C13 -178°; C11-C12-C13-C14 172°; O5 on C6 equatorial; C11 on C10 equatorial | 0.16
- 3: C1-C2-O5-C6 -150°; C2-O5-C6-C7 -56°; S9-C10-C11-C12 -64°; C10-C11-C12-C13 -178°; C11-C12-C13-C14 -68°; O5 on C6 equatorial; C11 on C10 equatorial | 0.75
- 4: C1-C2-O5-C6 -150°; C2-O5-C6-C7 -56°; S9-C10-C11-C12 -172°; C10-C11-C12-C13 174°; C11-C12-C13-C14 -68°; O5 on C6 equatorial; C11 on C10 equatorial | 1.08
- 5: C1-C2-O5-C6 -150°; C2-O5-C6-C7 170°; S9-C10-C11-C12 45°; C10-C11-C12-C13 63°; C11-C12-C13-C14 164°; O5 on C6 equatorial; C11 on C10 equatorial | 1.10

C[C@H](C#N)O[C@@H]1CCS[C@@H](CCC2CCC2)C1

- 1: C1-C2-O5-C6 -174°; C2-O5-C6-C7 -159°; S9-C10-C11-C12 -175°; C10-C11-C12-C13 -96°; C11-C12-C13-C14 -170°; O5 on C6 equatorial; C11 on C10 axial | 0.00
- 2: C1-C2-O5-C6 -151°; C2-O5-C6-C7 -72°; S9-C10-C11-C12 81°; C10-C11-C12-C13 -64°; C11-C12-C13-C14 -160°; O5 on C6 axial; C11 on C10 equatorial | 2.32
- 3: C1-C2-O5-C6 71°; C2-O5-C6-C7 -123°; S9-C10-C11-C12 -69°; C10-C11-C12-C13 177°; C11-C12-C13-C14 -51°; O5 on C6 equatorial; C11 on C10 axial | 2.63
- 4: C1-C2-O5-C6 -153°; C2-O5-C6-C7 -68°; S9-C10-C11-C12 -167°; C10-C11-C12-C13 178°; C11-C12-C13-C14 67° | 4.04
- 5: C1-C2-O5-C6 -176°; C2-O5-C6-C7 -107°; S9-C10-C11-C12 -166°; C10-C11-C12-C13 179°; C11-C12-C13-C14 68° | 4.23

N#CCCCCCC=O

- 1: C2-C3-C4-C5 -61°; C3-C4-C5-C6 -180°; C4-C5-C6-C7 -180°; C5-C6-C7-C8 -179°; C6-C7-C8-O9 1° | 0.00
- 2: C2-C3-C4-C5 59°; C3-C4-C5-C6 66°; C4-C5-C6-C7 66°; C5-C6-C7-C8 -89°; C6-C7-C8-O9 -7° | 0.07
- 3: C2-C3-C4-C5 -61°; C3-C4-C5-C6 -176°; C4-C5-C6-C7 -179°; C5-C6-C7-C8 74°; C6-C7-C8-O9 7° | 0.54
- 4: C2-C3-C4-C5 63°; C3-C4-C5-C6 178°; C4-C5-C6-C7 62°; C5-C6-C7-C8 -89°; C6-C7-C8-O9 -6° | 0.66
- 5: C2-C3-C4-C5 62°; C3-C4-C5-C6 -175°; C4-C5-C6-C7 -58°; C5-C6-C7-C8 -58°; C6-C7-C8-O9 112° | 0.74

CN(C)[C@H](C=O)[C@H]1CC[C@H]2S[C@H](C(C)(C)N(C)C)N[C@H]2N1

- 1: C1-N2-C4-C5 77°; N2-C4-C5-O6 -145°; N2-C4-C7-C8 -51°; S11-C12-C13-C14 -61°; C12-C13-N16-C17 -165°; C4 on C7 equatorial; S11 on C10 axial; N19 on C20 equatorial; hydrogen bond N21-H···O6 2.18 Å | 0.00
- 2: C1-N2-C4-C5 -148°; N2-C4-C5-O6 -113°; N2-C4-C7-C8 -174°; S11-C12-C13-C14 -170°; C12-C13-N16-C17 -84°; C4 on C7 equatorial; S11 on C10 axial; N19 on C20 equatorial | 1.17
- 3: C1-N2-C4-C5 172°; N2-C4-C5-O6 117°; N2-C4-C7-C8 50°; S11-C12-C13-C14 -63°; C12-C13-N16-C17 80° | 1.75
- 4: C1-N2-C4-C5 54°; N2-C4-C5-O6 -142°; N2-C4-C7-C8 -47°; S11-C12-C13-C14 -178°; C12-C13-N16-C17 48°; C4 on C7 equatorial; S11 on C10 axial; N19 on C20 equatorial; hydrogen bond N21-H···O6 2.19 Å | 1.86
- 5: C1-N2-C4-C5 -58°; N2-C4-C5-O6 -20°; N2-C4-C7-C8 -165°; S11-C12-C13-C14 162°; C12-C13-N16-C17 -155°; C4 on C7 equatorial; S11 on C10 axial; N19 on C20 equatorial; hydrogen bond N19-H···N16 2.14 Å | 2.57

CN(C)[C@H](C=O)[C@H]1CC[C@H]2S[C@H](C(C)(C)N(C)C)N[C@@H]2N1

- 1: C1-N2-C4-C5 77°; N2-C4-C5-O6 -115°; N2-C4-C7-C8 -173°; S11-C12-C13-C14 -63°; C12-C13-N16-C17 -162°; C4 on C7 axial; S11 on C10 equatorial; N19 on C20 equatorial | 0.00
- 2: C1-N2-C4-C5 77°; N2-C4-C5-O6 -115°; N2-C4-C7-C8 -174°; S11-C12-C13-C14 158°; C12-C13-N16-C17 53°; C4 on C7 axial; S11 on C10 equatorial; N19 on C20 equatorial | 2.34
- 3: C1-N2-C4-C5 171°; N2-C4-C5-O6 159°; N2-C4-C7-C8 63°; S11-C12-C13-C14 56°; C12-C13-N16-C17 -74°; hydrogen bond N21-H···O6 2.18 Å | 4.97
- 4: C1-N2-C4-C5 59°; N2-C4-C5-O6 6°; N2-C4-C7-C8 -42°; S11-C12-C13-C14 55°; C12-C13-N16-C17 161° | 5.66
- 5: C1-N2-C4-C5 -147°; N2-C4-C5-O6 -113°; N2-C4-C7-C8 -175°; S11-C12-C13-C14 -60°; C12-C13-N16-C17 84° | 6.02

CN(C)[C@H](C=O)[C@@H]1CC[C@H]2S[C@H](C(C)(C)N(C)C)N[C@@H]2N1

- 1: C1-N2-C4-C5 176°; N2-C4-C5-O6 145°; N2-C4-C7-C8 -178°; S11-C12-C13-C14 162°; C12-C13-N16-C17 80°; C4 on C7 equatorial; S11 on C10 equatorial; N19 on C20 equatorial; hydrogen bond N19-H···N16 2.19 Å | 0.00
- 2: C1-N2-C4-C5 177°; N2-C4-C5-O6 145°; N2-C4-C7-C8 -177°; S11-C12-C13-C14 177°; C12-C13-N16-C17 71°; C4 on C7 equatorial; S11 on C10 equatorial; N19 on C20 equatorial | 1.23
- 3: C1-N2-C4-C5 -76°; N2-C4-C5-O6 -122°; N2-C4-C7-C8 -51°; S11-C12-C13-C14 163°; C12-C13-N16-C17 80°; C4 on C7 equatorial; S11 on C10 equatorial; N19 on C20 equatorial; hydrogen bond N19-H···N16 2.20 Å; hydrogen bond N21-H···O6 2.22 Å | 2.24
- 4: C1-N2-C4-C5 78°; N2-C4-C5-O6 -119°; N2-C4-C7-C8 -57°; S11-C12-C13-C14 66°; C12-C13-N16-C17 -55°; C4 on C7 equatorial; S11 on C10 equatorial; N19 on C20 equatorial; hydrogen bond N21-H···O6 2.23 Å | 2.65
- 5: C1-N2-C4-C5 174°; N2-C4-C5-O6 -7°; N2-C4-C7-C8 -174°; S11-C12-C13-C14 -54°; C12-C13-N16-C17 179°; C4 on C7 equatorial; S11 on C10 equatorial; N19 on C20 equatorial | 4.20